Bond dissociation enthalpy by substituent (computed, gas phase, 298.15 K, ±0.03 eV)

substituent	molecule	product	bond dissociation enthalpy (eV)
hydroxy	O=[N+]([O-])c1cccc(O)c1	O=[N+]([O-])c1c[c]cc(O)c1 + [H]	4.924
dimethylamino	CN(C)c1cccc([N+](=O)[O-])c1	CN(C)c1c[c]cc([N+](=O)[O-])c1 + [H]	4.896
mercapto	O=[N+]([O-])c1cccc(S)c1	O=[N+]([O-])c1c[c]cc(S)c1 + [H]	4.924
methylsulfonyl	CS(=O)(=O)c1cccc([N+](=O)[O-])c1	CS(=O)(=O)c1c[c]cc([N+](=O)[O-])c1 + [H]	4.943
H	O=[N+]([O-])c1ccccc1	O=[N+]([O-])c1c[c]ccc1 + [H]	4.923
methoxy	COc1cccc([N+](=O)[O-])c1	COc1c[c]cc([N+](=O)[O-])c1 + [H]	4.920
acetoxy	CC(=O)Oc1cccc([N+](=O)[O-])c1	CC(=O)Oc1c[c]cc([N+](=O)[O-])c1 + [H]	4.943
methoxycarbonyl	COC(=O)c1cccc([N+](=O)[O-])c1	COC(=O)c1c[c]cc([N+](=O)[O-])c1 + [H]	4.936
cyano	N#Cc1cccc([N+](=O)[O-])c1	N#Cc1c[c]cc([N+](=O)[O-])c1 + [H]	4.955
carboxy	O=C(O)c1cccc([N+](=O)[O-])c1	O=C(O)c1c[c]cc([N+](=O)[O-])c1 + [H]	4.941
phenyl	O=[N+]([O-])c1cccc(-c2ccccc2)c1	O=[N+]([O-])c1c[c]cc(-c2ccccc2)c1 + [H]	4.918
fluoro	O=[N+]([O-])c1cccc(F)c1	O=[N+]([O-])c1c[c]cc(F)c1 + [H]	4.938

substituent	molecule	product	bond dissociation enthalpy (eV)
cyclopropyl	CS(=O)(=O)COc1cccc(C2CC2)c1	[CH2]S(C)(=O)=O + [O]c1cccc(C2CC2)c1	2.874
methoxycarbonyl	COC(=O)c1cccc(OCS(C)(=O)=O)c1	COC(=O)c1cccc([O])c1 + [CH2]S(C)(=O)=O	2.889
trifluoromethyl	CS(=O)(=O)COc1cccc(C(F)(F)F)c1	[CH2]S(C)(=O)=O + [O]c1cccc(C(F)(F)F)c1	2.909
mercapto	CS(=O)(=O)COc1cccc(S)c1	[CH2]S(C)(=O)=O + [O]c1cccc(S)c1	2.865
chloro	CS(=O)(=O)COc1cccc(Cl)c1	[CH2]S(C)(=O)=O + [O]c1cccc(Cl)c1	2.880
ethynyl	C#Cc1cccc(OCS(C)(=O)=O)c1	C#Cc1cccc([O])c1 + [CH2]S(C)(=O)=O	2.885
hydroxy	CS(=O)(=O)COc1cccc(O)c1	[CH2]S(C)(=O)=O + [O]c1cccc(O)c1	2.838
carbamoyl	CS(=O)(=O)COc1cccc(C(N)=O)c1	[CH2]S(C)(=O)=O + NC(=O)c1cccc([O])c1	2.924
tert-butyl	CC(C)(C)c1cccc(OCS(C)(=O)=O)c1	CC(C)(C)c1cccc([O])c1 + [CH2]S(C)(=O)=O	2.858
phenyl	CS(=O)(=O)COc1cccc(-c2ccccc2)c1	[CH2]S(C)(=O)=O + [O]c1cccc(-c2ccccc2)c1	2.862
methoxy	COc1cccc(OCS(C)(=O)=O)c1	COc1cccc([O])c1 + [CH2]S(C)(=O)=O	2.819
carboxy	CS(=O)(=O)COc1cccc(C(=O)O)c1	[CH2]S(C)(=O)=O + [O]c1cccc(C(=O)O)c1	2.900

substituent	molecule	product	bond dissociation enthalpy (eV)
4-(trifluoromethyl)phenyl	CC(=O)CC(CC=O)c1ccc(C(F)(F)F)cc1	CC(=O)C[CH]c1ccc(C(F)(F)F)cc1 + [CH2]C=O	3.053
dimethylphosphino	CC(=O)CC(CC=O)P(C)C	CC(=O)C[CH]P(C)C + [CH2]C=O	3.346
allyl	C=CCC(CC=O)CC(C)=O	C=CC[CH]CC(C)=O + [CH2]C=O	3.553
H	CC(=O)CCCC=O	[CH2]CC(C)=O + [CH2]C=O	3.629
carboxymethyl	CC(=O)CC(CC=O)CC(=O)O	CC(=O)C[CH]CC(=O)O + [CH2]C=O	3.569
methyl	CC(=O)CC(C)CC=O	C[CH]CC(C)=O + [CH2]C=O	3.540
amino	CC(=O)CC(N)CC=O	CC(=O)C[CH]N + [CH2]C=O	3.291
formyl	CC(=O)CC(C=O)CC=O	CC(=O)C[CH]C=O + [CH2]C=O	3.205